Computed bond dissociation enthalpy by substituent (isolated molecules, 298.15 K, ±0.02 eV):

| substituent | molecule | product | bond dissociation enthalpy (eV) |
| --- | --- | --- | --- |
| acetyl | 1-acetylnaphthalene (CC(=O)c1cccc2ccccc12) | CC(=O)c1[c]ccc2ccccc12 + [H] | 4.804 |
| cyclobutyl | 1-cyclobutylnaphthalene (c1ccc2c(C3CCC3)cccc2c1) | [c]1ccc2ccccc2c1C1CCC1 + [H] | 4.855 |
| 4-pyridyl | 1-(4-pyridyl)naphthalene (c1ccc2c(-c3ccncc3)cccc2c1) | [c]1ccc2ccccc2c1-c1ccncc1 + [H] | 4.903 |
| H | naphthalene (c1ccc2ccccc2c1) | [c]1ccc2ccccc2c1 + [H] | 4.890 |
| mercapto | 1-mercaptonaphthalene (Sc1cccc2ccccc12) | Sc1[c]ccc2ccccc12 + [H] | 4.917 |
| isopropenyl | 1-isopropenylnaphthalene (C=C(C)c1cccc2ccccc12) | C=C(C)c1[c]ccc2ccccc12 + [H] | 4.902 |
| ethynyl | 1-ethynylnaphthalene (C#Cc1cccc2ccccc12) | C#Cc1[c]ccc2ccccc12 + [H] | 4.941 |
| 4-cyanophenyl | 1-(4-cyanophenyl)naphthalene (N#Cc1ccc(-c2cccc3ccccc23)cc1) | N#Cc1ccc(-c2[c]ccc3ccccc23)cc1 + [H] | 4.910 |
| phenoxy | 1-phenoxynaphthalene (c1ccc(Oc2cccc3ccccc23)cc1) | [c]1ccc2ccccc2c1Oc1ccccc1 + [H] | 4.942 |
| vinyl | 1-vinylnaphthalene (C=Cc1cccc2ccccc12) | C=Cc1[c]ccc2ccccc12 + [H] | 4.887 |
| acetoxy | 1-acetoxynaphthalene (CC(=O)Oc1cccc2ccccc12) | CC(=O)Oc1[c]ccc2ccccc12 + [H] | 4.926 |
| trifluoromethoxy | 1-trifluoromethoxynaphthalene (FC(F)(F)Oc1cccc2ccccc12) | FC(F)(F)Oc1[c]ccc2ccccc12 + [H] | 4.961 |
| cyanomethyl | 1-cyanomethylnaphthalene (N#CCc1cccc2ccccc12) | N#CCc1[c]ccc2ccccc12 + [H] | 4.919 |
| ethyl | 1-ethylnaphthalene (CCc1cccc2ccccc12) | CCc1[c]ccc2ccccc12 + [H] | 4.870 |
| methylsulfonyl | 1-methylsulfonylnaphthalene (CS(=O)(=O)c1cccc2ccccc12) | CS(=O)(=O)c1[c]ccc2ccccc12 + [H] | 4.976 |
| nitro | 1-nitronaphthalene (O=[N+]([O-])c1cccc2ccccc12) | O=[N+]([O-])c1[c]ccc2ccccc12 + [H] | 4.996 |
| allyl | 1-allylnaphthalene (C=CCc1cccc2ccccc12) | C=CCc1[c]ccc2ccccc12 + [H] | 4.883 |
| carboxymethyl | 1-carboxymethylnaphthalene (O=C(O)Cc1cccc2ccccc12) | O=C(O)Cc1[c]ccc2ccccc12 + [H] | 4.895 |
| tert-butyl | 1-tert-butylnaphthalene (CC(C)(C)c1cccc2ccccc12) | CC(C)(C)c1[c]ccc2ccccc12 + [H] | 4.765 |
| hydroxy | 1-hydroxynaphthalene (Oc1cccc2ccccc12) | Oc1[c]ccc2ccccc12 + [H] | 4.925 |

| substituent | molecule | product | bond dissociation enthalpy (eV) |
| --- | --- | --- | --- |
| carboxy | O=C(O)c1cccc(C2CC2)c1 | O=C(O)c1c[c]cc(C2CC2)c1 + [H] | 4.895 |
| methoxy | COc1cccc(C2CC2)c1 | COc1c[c]cc(C2CC2)c1 + [H] | 4.867 |
| carbamoyl | NC(=O)c1cccc(C2CC2)c1 | NC(=O)c1c[c]cc(C2CC2)c1 + [H] | 4.888 |
| benzyl | c1ccc(Cc2cccc(C3CC3)c2)cc1 | [c]1cc(Cc2ccccc2)cc(C2CC2)c1 + [H] | 4.873 |
| H | cyclopropylbenzene (c1ccc(C2CC2)cc1) | [c]1cccc(C2CC2)c1 + [H] | 4.874 |
| cyclopropyl | c1cc(C2CC2)cc(C2CC2)c1 | [c]1cc(C2CC2)cc(C2CC2)c1 + [H] | 4.870 |
| methylsulfonyl | CS(=O)(=O)c1cccc(C2CC2)c1 | CS(=O)(=O)c1c[c]cc(C2CC2)c1 + [H] | 4.901 |
| nitro | O=[N+]([O-])c1cccc(C2CC2)c1 | O=[N+]([O-])c1c[c]cc(C2CC2)c1 + [H] | 4.913 |
| phenyl | c1ccc(-c2cccc(C3CC3)c2)cc1 | [c]1cc(-c2ccccc2)cc(C2CC2)c1 + [H] | 4.877 |
| methoxycarbonyl | COC(=O)c1cccc(C2CC2)c1 | COC(=O)c1c[c]cc(C2CC2)c1 + [H] | 4.890 |
| mercapto | Sc1cccc(C2CC2)c1 | Sc1c[c]cc(C2CC2)c1 + [H] | 4.875 |
| bromo | Brc1cccc(C2CC2)c1 | Brc1c[c]cc(C2CC2)c1 + [H] | 4.884 |
| methylthio | CSc1cccc(C2CC2)c1 | CSc1c[c]cc(C2CC2)c1 + [H] | 4.825 |
| hydroxymethyl | OCc1cccc(C2CC2)c1 | OCc1c[c]cc(C2CC2)c1 + [H] | 4.879 |
| aminomethyl | NCc1cccc(C2CC2)c1 | NCc1c[c]cc(C2CC2)c1 + [H] | 4.873 |
| acetamido | CC(=O)Nc1cccc(C2CC2)c1 | CC(=O)Nc1c[c]cc(C2CC2)c1 + [H] | 4.897 |
| trifluoromethyl | FC(F)(F)c1cccc(C2CC2)c1 | FC(F)(F)c1c[c]cc(C2CC2)c1 + [H] | 4.907 |
| fluoro | Fc1cccc(C2CC2)c1 | Fc1c[c]cc(C2CC2)c1 + [H] | 4.893 |
| methyl | Cc1cccc(C2CC2)c1 | Cc1c[c]cc(C2CC2)c1 + [H] | 4.870 |
| ethynyl | C#Cc1cccc(C2CC2)c1 | C#Cc1c[c]cc(C2CC2)c1 + [H] | 4.889 |

| substituent | molecule | product | bond dissociation enthalpy (eV) |
| --- | --- | --- | --- |
| H | COC(C)(O)P(C)C | C[O] + C[C](O)P(C)C | 3.600 |
| formyl | COC(O)(CC=O)P(C)C | C[O] + CP(C)[C](O)CC=O | 3.517 |
| ethynyl | C#CCC(O)(OC)P(C)C | C#CC[C](O)P(C)C + C[O] | 3.607 |
| hydroxy | COC(O)(CO)P(C)C | C[O] + CP(C)[C](O)CO | 3.623 |
| cyclopropyl | COC(O)(CC1CC1)P(C)C | C[O] + CP(C)[C](O)CC1CC1 | 3.589 |
| phenoxy | COC(O)(COc1ccccc1)P(C)C | C[O] + CP(C)[C](O)COc1ccccc1 | 3.565 |
| 2-oxopropyl | COC(O)(CCC(C)=O)P(C)C | C[O] + CC(=O)CC[C](O)P(C)C | 3.524 |